Calculated electron affinities of radicals (isolated molecules, 298.15 K, from a machine-learned potential, ±0.019 eV)

radical: anion; electron affinity (eV)
CSCCC(C)[O]: CSCCC(C)[O-]; 2.229